Electron affinities of radicals, computed (gas phase, 298.15 K, from a machine-learned potential, ±1.9 kJ/mol)

| radical | anion | electron affinity (kJ/mol) |
| --- | --- | --- |
| CN(C)[C](O)C(=O)OCC#N | CN(C)[C-](O)C(=O)OCC#N | 142 |
| CN(C)C([O])C(=O)OCC#N | CN(C)C([O-])C(=O)OCC#N | 290 |
| CN(C)C(O)C(=O)O[CH]C#N | CN(C)C(O)C(=O)O[CH-]C#N | 196 |
| CC[CH]C(=O)C(N)=O | CC[CH-]C(=O)C(N)=O | 215 |
| CCCC(=O)C([NH])=O | CCCC(=O)C([NH-])=O | 314 |
| [CH2]S(=O)N=CC=C | C=CC=NS([CH2-])=O | 177 |
| [O]CC(Cl)CCl | [O-]CC(Cl)CCl | 255 |
| [CH2]C(=O)OC(F)Cl | [CH2-]C(=O)OC(F)Cl | 250 |
| [C]#Cc1cccc2ccc(CC)cc12 | [C-]#Cc1cccc2ccc(CC)cc12 | 310 |
| [NH]c1nonc1Cc1nc2ncc3c(c2o1)CCCC3 | [NH-]c1nonc1Cc1nc2ncc3c(c2o1)CCCC3 | 259 |
| CSC([O])C(C)O | CSC([O-])C(C)O | 283 |
| CSC(O)C(C)[O] | CSC(O)C(C)[O-] | 275 |